## Conformers (calculated, isolated molecules, atoms numbered as in the SMILES, hydrogens last, machine-learned potential, ±0.4 kJ/mol)

### C=C[C@H](N/C=C\[Si](C)(C)C)c1ccc(C)cc1

conformer,shape,relative energy (kJ/mol)
1,C1-C2-C3-N4 -6°; C2-C3-N4-C5 155°; C3-N4-C5-C6 140°; C5-C6-Si7-C8 -178°; C2-C3-C11-C12 36°,0.00
2,C1-C2-C3-N4 -123°; C2-C3-N4-C5 66°; C3-N4-C5-C6 154°; C5-C6-Si7-C8 -60°; C2-C3-C11-C12 77°,1.42
3,C1-C2-C3-N4 8°; C2-C3-N4-C5 78°; C3-N4-C5-C6 159°; C5-C6-Si7-C8 -30°; C2-C3-C11-C12 52°,2.21
4,C1-C2-C3-N4 9°; C2-C3-N4-C5 77°; C3-N4-C5-C6 153°; C5-C6-Si7-C8 -126°; C2-C3-C11-C12 -126°,2.38
5,C1-C2-C3-N4 11°; C2-C3-N4-C5 179°; C3-N4-C5-C6 -150°; C5-C6-Si7-C8 60°; C2-C3-C11-C12 68°,2.54

### C=C[C@H](N/C=C/c1ccc(C#N)cc1)C(=C)C

conformer,shape,relative energy (kJ/mol)
1,C1-C2-C3-N4 -122°; C2-C3-N4-C5 160°; C3-N4-C5-C6 14°; C5-C6-C7-C8 165°; C2-C3-C15-C16 103°,0.00
2,C1-C2-C3-N4 20°; C2-C3-N4-C5 170°; C3-N4-C5-C6 12°; C5-C6-C7-C8 166°; C2-C3-C15-C16 -95°,0.25
3,C1-C2-C3-N4 7°; C2-C3-N4-C5 81°; C3-N4-C5-C6 -17°; C5-C6-C7-C8 167°; C2-C3-C15-C16 -119°,2.13
4,C1-C2-C3-N4 -122°; C2-C3-N4-C5 -179°; C3-N4-C5-C6 -153°; C5-C6-C7-C8 8°; C2-C3-C15-C16 -116°,3.95
5,C1-C2-C3-N4 6°; C2-C3-N4-C5 -74°; C3-N4-C5-C6 158°; C5-C6-C7-C8 -4°; C2-C3-C15-C16 12°,4.51